Conformers, computed (gas phase, atoms numbered as in the SMILES, hydrogens last, from a machine-learned potential, ±0.1 kcal/mol)

CC[C@@H](CCN(C)C)NC(C)=O

conformer,shape,relative energy (kcal/mol)
1,C1-C2-C3-C4 59°; C2-C3-C4-C5 57°; C3-C4-C5-N6 64°; C4-C5-N6-C7 73°; C2-C3-N9-C10 81°; hydrogen bond N9-H···N6 2.11 Å,0.00
2,C1-C2-C3-C4 176°; C2-C3-C4-C5 175°; C3-C4-C5-N6 48°; C4-C5-N6-C7 66°; C2-C3-N9-C10 -65°,1.91
3,C1-C2-C3-C4 -58°; C2-C3-C4-C5 -60°; C3-C4-C5-N6 -49°; C4-C5-N6-C7 175°; C2-C3-N9-C10 157°,1.99
4,C1-C2-C3-C4 -94°; C2-C3-C4-C5 61°; C3-C4-C5-N6 63°; C4-C5-N6-C7 71°; C2-C3-N9-C10 75°; hydrogen bond N9-H···N6 2.13 Å,2.24
5,C1-C2-C3-C4 -79°; C2-C3-C4-C5 67°; C3-C4-C5-N6 60°; C4-C5-N6-C7 -167°; C2-C3-N9-C10 76°; hydrogen bond N9-H···N6 2.08 Å,2.48

C=C/C=C(/Cc1ccccc1)C(=O)C(C)=O

conformer,shape,relative energy (kcal/mol)
1,C1-C2-C3-C4 -180°; C3-C4-C5-C6 133°; C4-C5-C6-C7 131°; C3-C4-C12-O13 -24°; C4-C12-C14-C15 138°,0.00
2,C1-C2-C3-C4 -179°; C3-C4-C5-C6 122°; C4-C5-C6-C7 134°; C3-C4-C12-O13 138°; C4-C12-C14-C15 162°,2.79
3,C1-C2-C3-C4 178°; C3-C4-C5-C6 31°; C4-C5-C6-C7 74°; C3-C4-C12-O13 46°; C4-C12-C14-C15 -163°,3.19

C=C/C=C(\Cc1ccccc1)C(=O)C(C)=O

conformer,shape,relative energy (kcal/mol)
1,C1-C2-C3-C4 180°; C3-C4-C5-C6 126°; C4-C5-C6-C7 132°; C3-C4-C12-O13 -12°; C4-C12-C14-C15 133°,0.00
2,C1-C2-C3-C4 -178°; C3-C4-C5-C6 102°; C4-C5-C6-C7 107°; C3-C4-C12-O13 170°; C4-C12-C14-C15 143°,0.54
3,C1-C2-C3-C4 -179°; C3-C4-C5-C6 95°; C4-C5-C6-C7 90°; C3-C4-C12-O13 178°; C4-C12-C14-C15 -133°,0.63